## Calculated tautomeric equilibria (gas phase, 298.15 K, machine-learned potential, ±0.011 eV)

tautomer A: tautomer B, ΔH (A to B) (eV), ΔG (A to B) (eV)
propionic acid (CCC(=O)O): CC=C(O)O, 1.136, 1.115
2-butanone (CCC(C)=O): CC=C(C)O, 0.468, 0.478
2-butanone (CCC(C)=O): C=C(O)CC, 0.519, 0.568
CCCC(C)=O: CCC=C(C)O, 0.472, 0.483
CCCC(C)=O: C=C(O)CCC, 0.510, 0.535
CCCC=O: CCC=CO, 0.389, 0.396